# Conformers, computed (isolated molecules, atoms numbered as in the SMILES, hydrogens last, machine-learned potential, ±0.004 eV)

## C#CC/C(O)=C\C(=O)CP(C)C

| conformer | shape | energy above the lowest (eV) |
| --- | --- | --- |
| 1 | C2-C3-C4-O5 0°; C3-C4-O5-H16 0°; C4-C6-C7-O8 -1°; C6-C7-C9-P10 95°; C7-C9-P10-C11 -45° | 0.000 |
| 2 | C2-C3-C4-O5 0°; C3-C4-O5-H16 0°; C4-C6-C7-O8 -1°; C6-C7-C9-P10 80°; C7-C9-P10-C11 174° | 0.016 |
| 3 | C2-C3-C4-O5 1°; C3-C4-O5-H16 0°; C4-C6-C7-O8 -1°; C6-C7-C9-P10 73°; C7-C9-P10-C11 167° | 0.017 |

## O=CCOc1cccc(-c2ccccc2)c1

| conformer | shape | energy above the lowest (eV) |
| --- | --- | --- |
| 1 | O1-C2-C3-O4 -163°; C2-C3-O4-C5 70°; C3-O4-C5-C6 -180°; C8-C9-C10-C11 141° | 0.000 |
| 2 | O1-C2-C3-O4 177°; C2-C3-O4-C5 180°; C3-O4-C5-C6 -180°; C8-C9-C10-C11 39° | 0.012 |
| 3 | O1-C2-C3-O4 165°; C2-C3-O4-C5 -71°; C3-O4-C5-C6 0°; C8-C9-C10-C11 39° | 0.012 |
| 4 | O1-C2-C3-O4 -169°; C2-C3-O4-C5 71°; C3-O4-C5-C6 -178°; C8-C9-C10-C11 38° | 0.013 |
| 5 | O1-C2-C3-O4 -176°; C2-C3-O4-C5 180°; C3-O4-C5-C6 0°; C8-C9-C10-C11 38° | 0.014 |

## CSCC(=S)OCC(N)=O

| conformer | shape | energy above the lowest (eV) |
| --- | --- | --- |
| 1 | C1-S2-C3-C4 74°; S2-C3-C4-S5 -100°; C3-C4-O6-C7 -170°; C4-O6-C7-C8 84°; O6-C7-C8-N9 7° | 0.000 |
| 2 | C1-S2-C3-C4 90°; S2-C3-C4-S5 108°; C3-C4-O6-C7 172°; C4-O6-C7-C8 -83°; O6-C7-C8-N9 -5° | 0.067 |
| 3 | C1-S2-C3-C4 75°; S2-C3-C4-S5 -98°; C3-C4-O6-C7 -178°; C4-O6-C7-C8 -73°; O6-C7-C8-N9 157° | 0.163 |
| 4 | C1-S2-C3-C4 -176°; S2-C3-C4-S5 132°; C3-C4-O6-C7 178°; C4-O6-C7-C8 -169°; O6-C7-C8-N9 8° | 0.164 |

19
CSCC(=S)OCC(N)=O conformer 1, 0.000 eV
C 2.136 -0.777 1.524
S 0.426 -0.740 2.090
C 0.022 1.001 1.776
C -0.151 1.227 0.306
S 0.990 1.870 -0.661
O -1.347 0.763 -0.075
C -1.640 0.679 -1.470
C -1.127 -0.600 -2.114
N -0.619 -1.530 -1.279
O -1.227 -0.736 -3.317
H 2.739 -0.074 2.094
H 2.493 -1.788 1.707
H 2.207 -0.551 0.463
H 0.806 1.637 2.175
H -0.918 1.184 2.296
H -1.223 1.526 -2.008
H -2.724 0.685 -1.540
H -0.557 -1.390 -0.284
H -0.286 -2.385 -1.685

19
CSCC(=S)OCC(N)=O conformer 2, 0.067 eV
C -1.682 -0.777 -1.803
S -1.112 0.934 -1.817
C -1.541 1.449 -0.128
C -0.395 1.187 0.803
S 0.551 2.343 1.441
O -0.251 -0.136 0.967
C 0.890 -0.621 1.678
C 2.142 -0.737 0.823
N 2.009 -0.484 -0.498
O 3.173 -1.102 1.350
H -1.153 -1.360 -1.055
H -2.754 -0.816 -1.624
H -1.472 -1.177 -2.792
H -2.429 0.902 0.187
H -1.751 2.512 -0.156
H 0.619 -1.616 2.016
H 1.115 0.017 2.528
H 2.853 -0.477 -1.041
H 1.188 -0.042 -0.880

19
CSCC(=S)OCC(N)=O conformer 3, 0.163 eV
C 1.884 -2.797 0.936
S 2.398 -1.768 -0.449
C 0.786 -1.420 -1.199
C 0.029 -0.410 -0.395
S -1.120 -0.784 0.704
O 0.456 0.818 -0.682
C -0.135 1.897 0.020
C -1.561 2.147 -0.462
N -2.347 2.783 0.451
O -1.908 1.894 -1.592
H 1.373 -3.690 0.582
H 1.240 -2.248 1.617
H 2.796 -3.086 1.454
H 0.996 -1.016 -2.187
H 0.214 -2.340 -1.284
H 0.470 2.765 -0.228
H -0.102 1.709 1.093
H -2.156 2.652 1.428
H -3.313 2.893 0.192

19
CSCC(=S)OCC(N)=O conformer 4, 0.164 eV
C 2.825 -2.130 -0.233
S 1.747 -0.758 0.207
C 0.839 -0.652 -1.360
C -0.104 0.518 -1.339
S -0.246 1.609 -2.532
O -0.808 0.501 -0.207
C -1.748 1.546 0.046
C -2.211 1.461 1.486
N -1.566 0.571 2.269
O -3.103 2.192 1.866
H 2.244 -3.023 -0.455
H 3.456 -2.324 0.631
H 3.454 -1.872 -1.082
H 1.531 -0.532 -2.188
H 0.257 -1.566 -1.500
H -1.284 2.516 -0.127
H -2.605 1.452 -0.618
H -1.840 0.505 3.232
H -0.837 -0.014 1.904

## O=S(=O)(N[C@@H]1OCC[C@@H]2CCO[C@@H]21)c1ncc[nH]1

| conformer | shape | energy above the lowest (eV) |
| --- | --- | --- |
| 1 | O1-S2-N4-C5 -40°; S2-N4-C5-O6 -66°; O1-S2-C14-N15 177°; N4 on C5 equatorial; C10 on C9 equatorial; O12 on C13 axial | 0.000 |
| 2 | O1-S2-N4-C5 -52°; S2-N4-C5-O6 -85°; O1-S2-C14-N15 34°; N4 on C5 equatorial; C10 on C9 equatorial; O12 on C13 axial | 0.061 |
| 3 | O1-S2-N4-C5 -39°; S2-N4-C5-O6 -64°; O1-S2-C14-N15 174° | 0.104 |
| 4 | O1-S2-N4-C5 -172°; S2-N4-C5-O6 -59°; O1-S2-C14-N15 -54° | 0.116 |
| 5 | O1-S2-N4-C5 175°; S2-N4-C5-O6 -121°; O1-S2-C14-N15 171° | 0.148 |

## O=S(=O)(N[C@@H]1OCC[C@@H]2CCO[C@H]21)c1ncc[nH]1

| conformer | shape | energy above the lowest (eV) |
| --- | --- | --- |
| 1 | O1-S2-N4-C5 143°; S2-N4-C5-O6 -104°; O1-S2-C14-N15 -51°; N4 on C5 equatorial; C10 on C9 equatorial; O12 on C13 equatorial; hydrogen bond N18-H···O12 1.94 Å | 0.000 |
| 2 | O1-S2-N4-C5 168°; S2-N4-C5-O6 -155°; O1-S2-C14-N15 58°; N4 on C5 equatorial; C10 on C9 equatorial; O12 on C13 equatorial | 0.046 |
| 3 | O1-S2-N4-C5 -43°; S2-N4-C5-O6 -57°; O1-S2-C14-N15 171° | 0.110 |
| 4 | O1-S2-N4-C5 -162°; S2-N4-C5-O6 76°; O1-S2-C14-N15 -165°; N4 on C5 equatorial; C10 on C9 equatorial; O12 on C13 equatorial | 0.127 |
| 5 | O1-S2-N4-C5 -56°; S2-N4-C5-O6 148°; O1-S2-C14-N15 159°; N4 on C5 equatorial; C10 on C9 equatorial; O12 on C13 equatorial | 0.142 |

## C=C[C@@H](O/C=C\SC)C(N)=O

| conformer | shape | energy above the lowest (eV) |
| --- | --- | --- |
| 1 | C1-C2-C3-O4 4°; C2-C3-O4-C5 -156°; C3-O4-C5-C6 -144°; C5-C6-S7-C8 155°; C2-C3-C9-N10 -108° | 0.000 |
| 2 | C1-C2-C3-O4 7°; C2-C3-O4-C5 -153°; C3-O4-C5-C6 -143°; C5-C6-S7-C8 -59°; C2-C3-C9-N10 -112° | 0.019 |
| 3 | C1-C2-C3-O4 7°; C2-C3-O4-C5 -155°; C3-O4-C5-C6 -143°; C5-C6-S7-C8 -61°; C2-C3-C9-N10 -111° | 0.019 |
| 4 | C1-C2-C3-O4 1°; C2-C3-O4-C5 -86°; C3-O4-C5-C6 -170°; C5-C6-S7-C8 157°; C2-C3-C9-N10 -124° | 0.040 |
| 5 | C1-C2-C3-O4 125°; C2-C3-O4-C5 -73°; C3-O4-C5-C6 -168°; C5-C6-S7-C8 160°; C2-C3-C9-N10 -120° | 0.090 |